Conformers (calculated, gas phase, atoms numbered as in the SMILES, hydrogens last, from a machine-learned potential, ±0.1 kcal/mol)

CC(C)[C@@H]1NC[C@@H]2[C@@H]1C[C@@](C[C@@H](O)Br)(C(F)(F)F)[C@@H]2C

| conformer | shape | relative energy (kcal/mol) |
| --- | --- | --- |
| 1 | C1-C2-C4-N5 -168°; C9-C10-C11-C12 162°; C10-C11-C12-O13 62°; C11-C12-O13-H39 -172°; C9-C10-C15-F16 54° | 0.00 |
| 2 | C1-C2-C4-N5 55°; C9-C10-C11-C12 66°; C10-C11-C12-O13 93°; C11-C12-O13-H39 -170°; C9-C10-C15-F16 -176° | 0.33 |
| 3 | C1-C2-C4-N5 -48°; C9-C10-C11-C12 179°; C10-C11-C12-O13 136°; C11-C12-O13-H39 175°; C9-C10-C15-F16 59° | 1.27 |
| 4 | C1-C2-C4-N5 -46°; C9-C10-C11-C12 76°; C10-C11-C12-O13 170°; C11-C12-O13-H39 180°; C9-C10-C15-F16 -174° | 1.86 |

CC(C)[C@@H]1NC[C@@H]2[C@H]1C[C@](C[C@H](O)Br)(C(F)(F)F)[C@H]2C

| conformer | shape | relative energy (kcal/mol) |
| --- | --- | --- |
| 1 | C1-C2-C4-N5 58°; C9-C10-C11-C12 -53°; C10-C11-C12-O13 -151°; C11-C12-O13-H39 -180°; C9-C10-C15-F16 -60° | 0.00 |
| 2 | C1-C2-C4-N5 176°; C9-C10-C11-C12 -65°; C10-C11-C12-O13 -92°; C11-C12-O13-H39 171°; C9-C10-C15-F16 -64° | 0.00 |
| 3 | C1-C2-C4-N5 -69°; C9-C10-C11-C12 -53°; C10-C11-C12-O13 -150°; C11-C12-O13-H39 -180°; C9-C10-C15-F16 -61° | 0.37 |
| 4 | C1-C2-C4-N5 56°; C9-C10-C11-C12 52°; C10-C11-C12-O13 -82°; C11-C12-O13-H39 180°; C9-C10-C15-F16 61° | 0.51 |
| 5 | C1-C2-C4-N5 -57°; C9-C10-C11-C12 62°; C10-C11-C12-O13 -66°; C11-C12-O13-H39 -179°; C9-C10-C15-F16 -178° | 0.88 |

CC(C)[C@@H]1NC[C@@H]2CCCC[C@@H]2S1

| conformer | shape | relative energy (kcal/mol) |
| --- | --- | --- |
| 1 | C1-C2-C4-N5 -73° | 0.00 |
| 2 | C1-C2-C4-N5 176° | 0.01 |
| 3 | C1-C2-C4-N5 -55° | 3.35 |
| 4 | C1-C2-C4-N5 -58° | 3.35 |
| 5 | C1-C2-C4-N5 54° | 3.85 |